## Acidities of O=C1CCC(c2ccccc2)CC1O, calculated (isolated molecules, 298.15 K, from a machine-learned potential, ±0.6 kcal/mol)

ion formed: atom; deprotonation enthalpy (kcal/mol)
O=C1[CH-]CC(c2ccccc2)CC1O: C; 356.4
O=C1CCC(c2ccccc2)C[C-]1O: C; 359.7
O=C1CCC(c2ccccc2)CC1[O-]: O; 363.5